## Conformers of Oc1ccncc1C(F)F, computed (isolated molecules, atoms numbered as in the SMILES, hydrogens last, machine-learned potential, ±0.4 kJ/mol)

| conformer | shape | energy above the lowest (kJ/mol) |
| --- | --- | --- |
| 1 | H11-O1-C2-C3 165°; C6-C7-C8-F9 -140° | 0.0 |
| 2 | H11-O1-C2-C3 0°; C6-C7-C8-F9 -120° | 7.3 |

15
Oc1ccncc1C(F)F conformer 1, 0.0 kJ/mol
O 0.420 -1.274 1.704
C 0.352 -0.765 0.455
C 0.940 -1.491 -0.573
C 0.879 -0.988 -1.861
N 0.289 0.166 -2.192
C -0.276 0.847 -1.198
C -0.283 0.438 0.134
C -1.024 1.232 1.163
F -0.302 1.286 2.335
F -1.208 2.505 0.759
H 0.198 -0.591 2.344
H 1.439 -2.423 -0.352
H 1.334 -1.538 -2.675
H -0.758 1.777 -1.465
H -1.998 0.818 1.422

15
Oc1ccncc1C(F)F conformer 2, 7.3 kJ/mol
O -1.613 -1.334 -0.008
C -0.698 -0.413 0.349
C -0.673 0.191 1.599
C 0.314 1.131 1.866
N 1.254 1.502 0.996
C 1.211 0.907 -0.198
C 0.277 -0.045 -0.581
C 0.346 -0.629 -1.953
F -0.791 -0.377 -2.652
F 0.489 -1.979 -1.906
H -2.215 -1.487 0.725
H -1.406 -0.063 2.353
H 0.346 1.611 2.835
H 1.976 1.207 -0.906
H 1.184 -0.223 -2.519